Conformers (calculated, isolated molecules, atoms numbered as in the SMILES, hydrogens last, ±0.4 kJ/mol)

Nc1ccc(NC(=O)NOC(F)(F)F)cc1:

conformer	shape	relative energy (kJ/mol)
1	H17-N1-C2-C3 -156°; C4-C5-N6-C7 -171°; C5-N6-C7-O8 -1°; N6-C7-N9-O10 -27°; C7-N9-O10-C11 127°	0.00
2	H17-N1-C2-C3 -28°; C4-C5-N6-C7 -179°; C5-N6-C7-O8 -4°; N6-C7-N9-O10 -30°; C7-N9-O10-C11 -84°	12.16
3	H17-N1-C2-C3 -26°; C4-C5-N6-C7 114°; C5-N6-C7-O8 -177°; N6-C7-N9-O10 -160°; C7-N9-O10-C11 -117°	16.18
4	H17-N1-C2-C3 156°; C4-C5-N6-C7 -169°; C5-N6-C7-O8 0°; N6-C7-N9-O10 170°; C7-N9-O10-C11 114°	18.62

COC(=O)[C@](Br)(NB(O)O)c1ccoc1[P@@](C)CSC:

conformer	shape	relative energy (kJ/mol)
1	C1-O2-C3-O4 2°; O2-C3-C5-Br6 87°; C3-C5-N7-B8 -166°; C5-N7-B8-O9 9°; N7-B8-O9-H25 1°	0.00
2	C1-O2-C3-O4 3°; O2-C3-C5-Br6 88°; C3-C5-N7-B8 178°; C5-N7-B8-O9 -169°; N7-B8-O9-H25 -178°	13.59
3	C1-O2-C3-O4 2°; O2-C3-C5-Br6 88°; C3-C5-N7-B8 -172°; C5-N7-B8-O9 2°; N7-B8-O9-H25 179°	14.69
4	C1-O2-C3-O4 -2°; O2-C3-C5-Br6 -83°; C3-C5-N7-B8 -174°; C5-N7-B8-O9 -179°; N7-B8-O9-H25 0°; hydrogen bond N7-H···O4 2.11 Å	15.39
5	C1-O2-C3-O4 -2°; O2-C3-C5-Br6 18°; C3-C5-N7-B8 -72°; C5-N7-B8-O9 14°; N7-B8-O9-H25 11°; hydrogen bond O9-H···O4 1.95 Å	23.54

C=CCO/C=C\B(O)O:

conformer	shape	relative energy (kJ/mol)
1	C1-C2-C3-O4 -1°; C2-C3-O4-C5 -81°; C3-O4-C5-C6 168°; C5-C6-B7-O8 0°; C6-B7-O8-H17 1°	0.00
2	C1-C2-C3-O4 125°; C2-C3-O4-C5 -71°; C3-O4-C5-C6 174°; C5-C6-B7-O8 1°; C6-B7-O8-H17 0°	10.91
3	C1-C2-C3-O4 122°; C2-C3-O4-C5 172°; C3-O4-C5-C6 169°; C5-C6-B7-O8 179°; C6-B7-O8-H17 0°	12.88
4	C1-C2-C3-O4 128°; C2-C3-O4-C5 -180°; C3-O4-C5-C6 -177°; C5-C6-B7-O8 3°; C6-B7-O8-H17 180°	25.53

C=C[C@H]([SiH3])O/C=C\[C@H]1CO1:

conformer	shape	relative energy (kJ/mol)
1	C1-C2-C3-Si4 109°; C2-C3-O5-C6 -74°; C3-O5-C6-C7 167°; C6-C7-C8-C9 150°	0.00
2	C1-C2-C3-Si4 -107°; C2-C3-O5-C6 -67°; C3-O5-C6-C7 171°; C6-C7-C8-C9 150°	2.72
3	C1-C2-C3-Si4 108°; C2-C3-O5-C6 -75°; C3-O5-C6-C7 -176°; C6-C7-C8-C9 75°	8.74
4	C1-C2-C3-Si4 -109°; C2-C3-O5-C6 -69°; C3-O5-C6-C7 -177°; C6-C7-C8-C9 80°	11.20

C=C[C@H]([SiH3])O/C=C\[C@@H]1CO1:

conformer	shape	relative energy (kJ/mol)
1	C1-C2-C3-Si4 107°; C2-C3-O5-C6 -76°; C3-O5-C6-C7 -175°; C6-C7-C8-C9 -150°	0.00
2	C1-C2-C3-Si4 107°; C2-C3-O5-C6 -76°; C3-O5-C6-C7 -169°; C6-C7-C8-C9 -150°	0.11
3	C1-C2-C3-Si4 112°; C2-C3-O5-C6 -161°; C3-O5-C6-C7 -161°; C6-C7-C8-C9 -149°	5.62
4	C1-C2-C3-Si4 -102°; C2-C3-O5-C6 -162°; C3-O5-C6-C7 -157°; C6-C7-C8-C9 -151°	8.45

CN(C)[C@]1(P(C)C)[C@H](/C(C#N)=N/c2nnns2)CC[C@@H]1C(=O)O:

conformer	shape	relative energy (kJ/mol)
1	C1-N2-C4-P5 -20°; N2-C4-P5-C6 -170°; C4-C8-C9-C10 73°; C9-N12-C13-N14 -65°; C19-C20-C21-O22 -168°	0.00
2	C1-N2-C4-P5 62°; N2-C4-P5-C6 -103°; C4-C8-C9-C10 -121°; C9-N12-C13-N14 60°; C19-C20-C21-O22 128°	3.59
3	C1-N2-C4-P5 -82°; N2-C4-P5-C6 168°; C4-C8-C9-C10 -71°; C9-N12-C13-N14 -74°; C19-C20-C21-O22 -176°	4.31
4	C1-N2-C4-P5 45°; N2-C4-P5-C6 51°; C4-C8-C9-C10 -90°; C9-N12-C13-N14 -65°; C19-C20-C21-O22 146°	10.00
5	C1-N2-C4-P5 -133°; N2-C4-P5-C6 -175°; C4-C8-C9-C10 -80°; C9-N12-C13-N14 53°; C19-C20-C21-O22 7°	10.96